Conformers (calculated, gas phase, atoms numbered as in the SMILES, hydrogens last, from a machine-learned potential, ±0.4 kJ/mol)

**CSc1c[nH]cc1N(/C=C\N(O)C(N)=O)C(C)=O**

| conformer | shape | ΔE (kJ/mol) |
| --- | --- | --- |
| 1 | C1-S2-C3-C4 120°; C6-C7-N8-C9 -78°; C7-N8-C9-C10 138°; C9-C10-N11-O12 -14°; C10-N11-O12-H27 73°; hydrogen bond O12-H···O18 1.75 Å | 0.0 |
| 2 | C1-S2-C3-C4 115°; C6-C7-N8-C9 97°; C7-N8-C9-C10 131°; C9-C10-N11-O12 -2°; C10-N11-O12-H27 63°; hydrogen bond O12-H···O18 1.73 Å | 3.3 |
| 3 | C1-S2-C3-C4 -89°; C6-C7-N8-C9 111°; C7-N8-C9-C10 -31°; C9-C10-N11-O12 138°; C10-N11-O12-H27 155°; hydrogen bond O12-H···O15 1.89 Å | 4.0 |
| 4 | C1-S2-C3-C4 106°; C6-C7-N8-C9 114°; C7-N8-C9-C10 -37°; C9-C10-N11-O12 142°; C10-N11-O12-H27 156°; hydrogen bond O12-H···O15 1.89 Å | 9.3 |

**CSc1cc(Br)c(Br)c(/C(=N/O)NO)c1Oc1nn[nH]c1C(F)F**

| conformer | shape | ΔE (kJ/mol) |
| --- | --- | --- |
| 1 | C1-S2-C3-C4 -115°; C7-C9-C10-N11 115°; C10-N11-O12-H29 180°; C9-C10-N13-O14 -19°; C10-N13-O14-H31 -63°; hydrogen bond O14-H···N18 1.98 Å | 0.0 |
| 2 | C1-S2-C3-C4 9°; C7-C9-C10-N11 -106°; C10-N11-O12-H29 175°; C9-C10-N13-O14 27°; C10-N13-O14-H31 -117° | 2.1 |
| 3 | C1-S2-C3-C4 129°; C7-C9-C10-N11 -93°; C10-N11-O12-H29 -176°; C9-C10-N13-O14 -37°; C10-N13-O14-H31 128° | 5.4 |
| 4 | C1-S2-C3-C4 -67°; C7-C9-C10-N11 100°; C10-N11-O12-H29 -177°; C9-C10-N13-O14 -33°; C10-N13-O14-H31 119° | 9.2 |
| 5 | C1-S2-C3-C4 -118°; C7-C9-C10-N11 84°; C10-N11-O12-H29 -178°; C9-C10-N13-O14 -43°; C10-N13-O14-H31 115° | 11.7 |

**CSc1cc(C#CCC#N)cnn1**

| conformer | shape | ΔE (kJ/mol) |
| --- | --- | --- |
| 1 | C1-S2-C3-C4 180° | 0.0 |
| 2 | C1-S2-C3-C4 180° | 0.5 |
| 3 | C1-S2-C3-C4 -179° | 0.7 |

**CSc1cc(C#N)ccc1CCCc1cncc(C(F)(F)F)n1**

| conformer | shape | ΔE (kJ/mol) |
| --- | --- | --- |
| 1 | C1-S2-C3-C4 8°; C9-C10-C11-C12 -70°; C10-C11-C12-C13 -57°; C11-C12-C13-C14 80°; C12-C13-C14-C15 54° | 0.0 |
| 2 | C1-S2-C3-C4 103°; C9-C10-C11-C12 71°; C10-C11-C12-C13 70°; C11-C12-C13-C14 -73°; C12-C13-C14-C15 134° | 0.4 |
| 3 | C1-S2-C3-C4 91°; C9-C10-C11-C12 104°; C10-C11-C12-C13 -71°; C11-C12-C13-C14 66°; C12-C13-C14-C15 53° | 6.1 |
| 4 | C1-S2-C3-C4 91°; C9-C10-C11-C12 99°; C10-C11-C12-C13 178°; C11-C12-C13-C14 -61°; C12-C13-C14-C15 117° | 7.7 |
| 5 | C1-S2-C3-C4 81°; C9-C10-C11-C12 91°; C10-C11-C12-C13 -173°; C11-C12-C13-C14 64°; C12-C13-C14-C15 -150° | 8.2 |

**CSc1cc(/C(=C/c2cnc[nH]2)C(C)(C)C)c(N)s1**

| conformer | shape | ΔE (kJ/mol) |
| --- | --- | --- |
| 1 | C1-S2-C3-C4 94°; C4-C5-C6-C7 113°; C6-C7-C8-C9 -77°; C5-C6-C13-C14 151°; C5-C17-N18-H37 -140° | 0.0 |
| 2 | C1-S2-C3-C4 100°; C4-C5-C6-C7 103°; C6-C7-C8-C9 -118°; C5-C6-C13-C14 -150°; C5-C17-N18-H37 25° | 0.4 |
| 3 | C1-S2-C3-C4 102°; C4-C5-C6-C7 98°; C6-C7-C8-C9 72°; C5-C6-C13-C14 94°; C5-C17-N18-H37 24° | 1.2 |
| 4 | C1-S2-C3-C4 100°; C4-C5-C6-C7 -107°; C6-C7-C8-C9 -66°; C5-C6-C13-C14 145°; C5-C17-N18-H37 14° | 1.2 |
| 5 | C1-S2-C3-C4 97°; C4-C5-C6-C7 107°; C6-C7-C8-C9 64°; C5-C6-C13-C14 94°; C5-C17-N18-H37 -141° | 2.0 |

**CSc1cc(/C(=C\c2cnc[nH]2)C(C)(C)C)c(N)s1**

| conformer | shape | ΔE (kJ/mol) |
| --- | --- | --- |
| 1 | C1-S2-C3-C4 -99°; C4-C5-C6-C7 -100°; C6-C7-C8-C9 -172°; C5-C6-C13-C14 58°; C5-C17-N18-H37 -149° | 0.0 |
| 2 | C1-S2-C3-C4 93°; C4-C5-C6-C7 99°; C6-C7-C8-C9 178°; C5-C6-C13-C14 58°; C5-C17-N18-H37 -143° | 3.0 |
| 3 | C1-S2-C3-C4 100°; C4-C5-C6-C7 -97°; C6-C7-C8-C9 153°; C5-C6-C13-C14 62°; C5-C17-N18-H37 151° | 7.2 |